# Bond dissociation enthalpy by substituent, computed (isolated molecules, 298.15 K, ±0.4 kcal/mol)

substituent: molecule; product; bond dissociation enthalpy (kcal/mol)
phenyl: CN(C)CSCc1ccccc1; CN(C)CS[CH]c1ccccc1 + [H]; 85.5
acetyl: CC(=O)CSCN(C)C; CC(=O)[CH]SCN(C)C + [H]; 85.6
bromo: CN(C)CSCBr; CN(C)CS[CH]Br + [H]; 92.6
isopropyl: CC(C)CSCN(C)C; CC(C)[CH]SCN(C)C + [H]; 93.3
chloro: CN(C)CSCCl; CN(C)CS[CH]Cl + [H]; 94.1